Relaxed molecules, calculated positions (Å). Atoms in the order of the SMILES, hydrogens last

CC(C)[C@@H](NCCl)C(=O)O:

22
CC(C)[C@@H](NCCl)C(=O)O
C -0.569 -0.886 -1.896
C -0.726 -0.886 -0.382
C -2.062 -0.279 0.028
C 0.460 -0.141 0.262
N 0.469 1.272 -0.074
C 1.715 1.802 -0.450
Cl 3.039 1.658 0.831
C 0.418 -0.319 1.765
O 0.042 0.519 2.544
O 0.797 -1.553 2.139
H -1.390 -1.429 -2.364
H -0.576 0.135 -2.276
H 0.365 -1.362 -2.198
H -0.678 -1.917 -0.023
H -2.196 -0.275 1.109
H -2.135 0.748 -0.329
H -2.881 -0.847 -0.411
H 1.385 -0.600 -0.095
H 0.047 1.805 0.676
H 2.124 1.275 -1.305
H 1.640 2.865 -0.647
H 0.710 -1.587 3.100

Bonds of each atom but hydrogen, with their lengths:
C1: C2 1.522, H11 1.090, H12 1.089, H13 1.091
C2: C1 1.522, C3 1.524, C4 1.542, H14 1.093
C3: C2 1.524, H15 1.089, H16 1.090, H17 1.089
C4: C2 1.542, N5 1.452, C8 1.514, H18 1.093
N5: C4 1.452, C6 1.405, H19 1.012
C6: N5 1.405, Cl7 1.848, H20 1.084, H21 1.084
Cl7: C6 1.848
C8: C4 1.514, O9 1.204, O10 1.344
O9: C8 1.204
O10: C8 1.344, H22 0.966

COC(=O)C=C=CCNC(C)=O:

23
COC(=O)C=C=CCNC(C)=O
C -1.494 2.088 3.242
O -0.907 2.257 1.948
C -1.181 1.266 1.083
O -1.855 0.304 1.357
C -0.519 1.520 -0.217
C -0.782 0.754 -1.249
C -1.037 -0.076 -2.220
C -0.283 -1.374 -2.390
N 0.515 -1.711 -1.239
C 1.833 -1.351 -1.175
C 2.469 -1.505 0.183
O 2.445 -0.937 -2.142
H -1.177 2.950 3.819
H -1.142 1.167 3.700
H -2.577 2.054 3.163
H 0.184 2.339 -0.279
H -1.823 0.152 -2.929
H 0.392 -1.308 -3.242
H -0.998 -2.173 -2.584
H 0.032 -1.852 -0.368
H 1.956 -2.237 0.803
H 2.442 -0.540 0.687
H 3.508 -1.792 0.053

Bonds of each atom but hydrogen, with their lengths:
C1: O2 1.431, H13 1.085, H14 1.087, H15 1.086
O2: C1 1.431, C3 1.344
C3: O2 1.344, O4 1.206, C5 1.481
O4: C3 1.206
C5: C3 1.481, C6 1.312, H16 1.081
C6: C5 1.312, C7 1.303
C7: C6 1.303, C8 1.511, H17 1.083
C8: C7 1.511, N9 1.441, H18 1.089, H19 1.090
N9: C8 1.441, C10 1.368, H20 1.006
C10: N9 1.368, C11 1.507, O12 1.217
C11: C10 1.507, H21 1.088, H22 1.089, H23 1.086
O12: C10 1.217